Reaction enthalpies from bond strengths (computed, isolated molecules, 298.15 K, bond dissociation enthalpies in kJ/mol, from a machine-learned potential, ±2 kJ/mol)

C=Cc1ccc(C(C)C)[nH]1 + chlorine, ClCl → chloromethane, CCl + C=Cc1ccc(C(C)Cl)[nH]1; broken C-C in C=Cc1ccc(C(C)C)[nH]1 301.5, Cl-Cl in chlorine, ClCl 242.0; formed C-Cl in chloromethane, CCl 349.7, C-Cl in C=Cc1ccc(C(C)Cl)[nH]1 287.1; ΔH 543.5 - 636.8 = -93.3 kJ/mol

C=CCC(=O)Nc1cccc(CO)c1 + hydrogen peroxide, OO → water, O + C=CCC(=O)Nc1cccc(C(O)O)c1; broken H-C in C=CCC(=O)Nc1cccc(CO)c1 348.4, O-O in hydrogen peroxide, OO 209.5; formed H-O in water, O 496.4, C-O in C=CCC(=O)Nc1cccc(C(O)O)c1 365.9; ΔH 557.9 - 862.3 = -304.4 kJ/mol